# Bond lengths and angles (calculated, gas phase, atoms numbered as in the SMILES, hydrogens last)

## CC(=O)/C=C/CNC(C)=O

bond: length (Å)
C1-C2: 1.508
C2=O3: 1.216
C2-C4: 1.481
C4=C5: 1.336
C5-C6: 1.498
C6-N7: 1.452
N7-C8: 1.361
C8-C9: 1.508
C8=O10: 1.219

angle: value (degrees)
C1-C2-O3: 121.4
C1-C2-C4: 119.1
O3-C2-C4: 119.5
C2-C4-C5: 124.5
C4-C5-C6: 123.6
C5-C6-N7: 111.9
C6-N7-C8: 120.5
N7-C8-C9: 115.9
N7-C8-O10: 121.7
C9-C8-O10: 122.4

## CC(=O)/C=C\CNC(C)=O

bond: length (Å)
C1-C2: 1.505
C2=O3: 1.220
C2-C4: 1.481
C4=C5: 1.341
C5-C6: 1.507
C6-N7: 1.448
N7-C8: 1.358
C8-C9: 1.508
C8=O10: 1.221

angle: value (degrees)
C1-C2-O3: 121.4
C1-C2-C4: 115.9
O3-C2-C4: 122.7
C2-C4-C5: 124.7
C4-C5-C6: 125.4
C5-C6-N7: 112.7
C6-N7-C8: 120.1
N7-C8-C9: 115.7
N7-C8-O10: 122.3
C9-C8-O10: 122.0

## CC(=O)/C=C/CO

bond: length (Å)
C1-C2: 1.505
C2=O3: 1.215
C2-C4: 1.488
C4=C5: 1.334
C5-C6: 1.493
C6-O7: 1.412

angle: value (degrees)
C1-C2-O3: 121.9
C1-C2-C4: 116.1
O3-C2-C4: 122.0
C2-C4-C5: 120.7
C4-C5-C6: 125.1
C5-C6-O7: 114.5